Conformers, calculated (gas phase, atoms numbered as in the SMILES, hydrogens last, machine-learned potential, ±0.004 eV)

**O=S(=O)(CCN[C@H]1CCC[C@H]1/C=N\O)c1n[nH]c(S)n1**

conformer: shape | energy above the lowest (eV)
1: O1-S2-C4-C5 -171°; S2-C4-C5-N6 112°; C4-C5-N6-C7 66°; C5-N6-C7-C8 75°; C10-C11-C12-N13 180°; hydrogen bond O14-H···N20 2.02 Å | 0.000
2: O1-S2-C4-C5 165°; S2-C4-C5-N6 48°; C4-C5-N6-C7 157°; C5-N6-C7-C8 157°; C10-C11-C12-N13 -155° | 0.044
3: O1-S2-C4-C5 -175°; S2-C4-C5-N6 -74°; C4-C5-N6-C7 171°; C5-N6-C7-C8 156°; C10-C11-C12-N13 -159°; hydrogen bond N6-H···O3 2.16 Å | 0.084
4: O1-S2-C4-C5 69°; S2-C4-C5-N6 77°; C4-C5-N6-C7 -176°; C5-N6-C7-C8 174°; C10-C11-C12-N13 -77°; hydrogen bond N6-H···O3 2.24 Å | 0.223
5: O1-S2-C4-C5 174°; S2-C4-C5-N6 -70°; C4-C5-N6-C7 -62°; C5-N6-C7-C8 101°; C10-C11-C12-N13 -86°; hydrogen bond N6-H···O3 2.27 Å | 0.266

**O=S(=O)(CCN[C@H]1CCC[C@@H]1/C=N\O)c1n[nH]c(S)n1**

1: O1-S2-C4-C5 52°; S2-C4-C5-N6 -66°; C4-C5-N6-C7 -63°; C5-N6-C7-C8 171°; C10-C11-C12-N13 165°; hydrogen bond N6-H···O1 2.26 Å | 0.000
2: O1-S2-C4-C5 39°; S2-C4-C5-N6 89°; C4-C5-N6-C7 -177°; C5-N6-C7-C8 -63°; C10-C11-C12-N13 -57°; hydrogen bond N6-H···N20 2.22 Å | 0.058
3: O1-S2-C4-C5 -38°; S2-C4-C5-N6 -66°; C4-C5-N6-C7 166°; C5-N6-C7-C8 165°; C10-C11-C12-N13 -43° | 0.082
4: O1-S2-C4-C5 -76°; S2-C4-C5-N6 -175°; C4-C5-N6-C7 -64°; C5-N6-C7-C8 -176°; C10-C11-C12-N13 146°; hydrogen bond O14-H···O1 2.17 Å | 0.090
5: O1-S2-C4-C5 -172°; S2-C4-C5-N6 76°; C4-C5-N6-C7 177°; C5-N6-C7-C8 165°; C10-C11-C12-N13 163°; hydrogen bond N6-H···O3 2.20 Å | 0.094